**Calculated proton affinities of CC(C)c1nn[nH]n1 (gas phase, 298.15 K, ±0.5 kcal/mol)**

ion formed	atom	proton affinity (kcal/mol)
CC(C)c1n[nH]n[nH+]1	N	208.0
CC(C)c1nn[nH][nH+]1	N	193.3
CC(C)c1n[nH][nH+]n1	N	191.4